## Effects of one substituent, calculated (isolated molecules, 298.15 K, ±2 kJ/mol)

### Addition of hydrogen cyanide to the carbonyl group with C#N

substituent	molecule	product	reaction enthalpy (kJ/mol)
amino	CC(C)CC(N)CC=O	CC(C)CC(N)CC(O)C#N	-71.9
nitro	CC(C)CC(CC=O)[N+](=O)[O-]	CC(C)CC(CC(O)C#N)[N+](=O)[O-]	-59.6
4-fluorophenyl	CC(C)CC(CC=O)c1ccc(F)cc1	CC(C)CC(CC(O)C#N)c1ccc(F)cc1	-56.8
benzyl	CC(C)CC(CC=O)Cc1ccccc1	CC(C)CC(Cc1ccccc1)CC(O)C#N	-56.5
methyl	CC(C)CC(C)CC=O	CC(C)CC(C)CC(O)C#N	-54.7
H	CC(C)CCCC=O	CC(C)CCCC(O)C#N	-54.1

### Bond dissociation enthalpy

substituent	molecule	product	bond dissociation enthalpy (kJ/mol)
H	COc1ccc(C(C)(O)OC)cc1	CO[C](C)c1ccc(OC)cc1 + [OH]	382.2
allyl	C=CCCC(O)(OC)c1ccc(OC)cc1	C=CCC[C](OC)c1ccc(OC)cc1 + [OH]	384.0
carboxymethyl	COc1ccc(C(O)(CCC(=O)O)OC)cc1	CO[C](CCC(=O)O)c1ccc(OC)cc1 + [OH]	384.7
cyano	COc1ccc(C(O)(CC#N)OC)cc1	CO[C](CC#N)c1ccc(OC)cc1 + [OH]	389.8
methoxymethyl	COCCC(O)(OC)c1ccc(OC)cc1	COCC[C](OC)c1ccc(OC)cc1 + [OH]	394.4
amino	COc1ccc(C(O)(CN)OC)cc1	CO[C](CN)c1ccc(OC)cc1 + [OH]	401.7